Calculated reaction enthalpies from bond strengths (isolated molecules, 298.15 K, bond dissociation enthalpies in kJ/mol, from a machine-learned potential, ±1.8 kJ/mol)

CCC(N)=S + OO -> NO + CCC(O)=S: ΔH -83 kJ/mol
  broken: N-C in CCC(N)=S 407, O-O in OO 210
  formed: N-O in NO 266, C-O in CCC(O)=S 434